**Isomers of C14H26N4O2, computed (isolated molecules, 298.15 K, ±0.3 kcal/mol)**

isomer                                                   enthalpy above the lowest of these (kcal/mol)
CN[C@@H]1C[C@H](NC(=O)N[C@@H]2C[C@@H]3C[C@@H]3CCO2)CCN1  0.0
CN[C@@H]1C[C@@H](NC(=O)N[C@H]2C[C@@H]3C[C@@H]3CCO2)CCN1  3.0
CN[C@@H]1C[C@H](NC(=O)N[C@@H]2C[C@@H]3C[C@H]3CCO2)CCN1   13.0
CN[C@@H]1C[C@@H](NC(=O)N[C@@H]2C[C@@H]3C[C@H]3CCO2)CCN1  17.2